# Calculated bond dissociation enthalpies of COC(=O)Oc1conc1Oc1ccc(C#N)nn1 (gas phase, 298.15 K, ±3 kJ/mol)

bond: radicals formed | bond dissociation enthalpy (kJ/mol)
- C-C: COC(=O)Oc1conc1Oc1cc[c]nn1 + [C]#N | 530
- C-H: COC(=O)Oc1[c]onc1Oc1ccc(C#N)nn1 + hydrogen atom ([H]) | 505
- C-H: COC(=O)Oc1conc1Oc1[c]cc(C#N)nn1 + hydrogen atom ([H]) | 478
- C-H: COC(=O)Oc1conc1Oc1c[c]c(C#N)nn1 + hydrogen atom ([H]) | 476
- C-O: methoxy radical (C[O]) + N#Cc1ccc(Oc2nocc2O[C]=O)nn1 | 440
- C-O: COC([O])=O + N#Cc1ccc(Oc2[c]con2)nn1 | 438
- C-H: [CH2]OC(=O)Oc1conc1Oc1ccc(C#N)nn1 + hydrogen atom ([H]) | 422
- C-O: COC(=O)Oc1[c]noc1 + N#Cc1ccc([O])nn1 | 393
- C-O: methyl radical ([CH3]) + N#Cc1ccc(Oc2nocc2OC([O])=O)nn1 | 379
- C-O: COC(=O)Oc1conc1[O] + N#Cc1cc[c]nn1 | 356
- C-O: CO[C]=O + N#Cc1ccc(Oc2nocc2[O])nn1 | 321